Computed acidities (gas phase, 298.15 K, ±0.4 kcal/mol):

**C1CNCCN1**

ion formed	atom	deprotonation enthalpy (kcal/mol)
C1CNCC[N-]1	N	391.2

**CC(=O)COC(=O)CF**

ion formed	atom	deprotonation enthalpy (kcal/mol)
CC(=O)[CH-]OC(=O)CF	C	351.7
[CH2-]C(=O)COC(=O)CF	C	357.8
CC(=O)COC(=O)[CH-]F	C	359.9

**CS(=O)C=C=CO**

ion formed	atom	deprotonation enthalpy (kcal/mol)
CS(=O)C=C=C[O-]	O	334.9
[CH2-]S(=O)C=C=CO	C	366.8

**Oc1nc(F)c[nH]1**

ion formed	atom	deprotonation enthalpy (kcal/mol)
[O-]c1nc(F)c[nH]1	O	338.0
Oc1nc(F)c[n-]1	N	342.1

**CCC(C)(C)OC(C)=O**

ion formed	atom	deprotonation enthalpy (kcal/mol)
[CH2-]C(=O)OC(C)(C)CC	C	371.6